# Conformers, calculated (isolated molecules, atoms numbered as in the SMILES, hydrogens last, from a machine-learned potential, ±0.004 eV)

## C/C(=C/c1ccc(F)cc1)C(F)F

conformer  shape                                energy above the lowest (eV)
1          C2-C3-C4-C5 44°; C1-C2-C11-F12 -40°  0.000
2          C2-C3-C4-C5 91°; C1-C2-C11-F12 -58°  0.064

## CC(=O)O[C@@H]1CCN(C(F)(F)F)C1

conformer  shape                                                    energy above the lowest (eV)
1          C1-C2-O4-C5 -179°; C2-O4-C5-C6 -172°; C7-N8-C9-F10 -67°  0.000
2          C1-C2-O4-C5 180°; C2-O4-C5-C6 -82°; C7-N8-C9-F10 174°    0.018
3          C1-C2-O4-C5 178°; C2-O4-C5-C6 -170°; C7-N8-C9-F10 -58°   0.043
4          C1-C2-O4-C5 180°; C2-O4-C5-C6 -74°; C7-N8-C9-F10 -179°   0.043
5          C1-C2-O4-C5 -180°; C2-O4-C5-C6 -167°; C7-N8-C9-F10 62°   0.052

## C=CCCN(C)C(=O)CP(C)C

conformer  shape                                                                                      energy above the lowest (eV)
1          C1-C2-C3-C4 -121°; C2-C3-C4-N5 56°; C3-C4-N5-C6 66°; C4-N5-C7-O8 -9°; N5-C7-C9-P10 80°     0.000
2          C1-C2-C3-C4 115°; C2-C3-C4-N5 -61°; C3-C4-N5-C6 96°; C4-N5-C7-O8 -4°; N5-C7-C9-P10 -79°    0.025
3          C1-C2-C3-C4 -111°; C2-C3-C4-N5 -178°; C3-C4-N5-C6 65°; C4-N5-C7-O8 169°; N5-C7-C9-P10 84°  0.037
4          C1-C2-C3-C4 113°; C2-C3-C4-N5 175°; C3-C4-N5-C6 -93°; C4-N5-C7-O8 -3°; N5-C7-C9-P10 83°    0.038
5          C1-C2-C3-C4 1°; C2-C3-C4-N5 179°; C3-C4-N5-C6 -86°; C4-N5-C7-O8 -179°; N5-C7-C9-P10 82°    0.053

## NC(=O)c1cc(F)nc(Oc2nnn(/C=N/O)c2/C=N/O)c1Br

conformer  shape                                                                                                 energy above the lowest (eV)
1          H24-N1-C2-O3 -168°; N1-C2-C4-C5 134°; N8-C9-O10-C11 15°; C9-O10-C11-N12 -116°; N13-N14-C15-N16 -179°  0.000
2          H24-N1-C2-O3 -9°; N1-C2-C4-C5 143°; N8-C9-O10-C11 -11°; C9-O10-C11-N12 115°; N13-N14-C15-N16 -180°    0.024

## NC(=O)c1cc(F)nc(Oc2nnn(/C=N/O)c2/C=N\O)c1Br

conformer  shape                                                                                               energy above the lowest (eV)
1          H24-N1-C2-O3 9°; N1-C2-C4-C5 -137°; N8-C9-O10-C11 -13°; C9-O10-C11-N12 135°; N13-N14-C15-N16 176°   0.000
2          H24-N1-C2-O3 -9°; N1-C2-C4-C5 143°; N8-C9-O10-C11 -12°; C9-O10-C11-N12 133°; N13-N14-C15-N16 175°   0.019
3          H24-N1-C2-O3 -170°; N1-C2-C4-C5 61°; N8-C9-O10-C11 -15°; C9-O10-C11-N12 132°; N13-N14-C15-N16 176°  0.074

## NC(=O)c1cc(F)nc(Oc2nnn(/C=N\O)c2/C=N/O)c1Br

conformer  shape                                                                                                                            energy above the lowest (eV)
1          H24-N1-C2-O3 9°; N1-C2-C4-C5 -135°; N8-C9-O10-C11 10°; C9-O10-C11-N12 97°; N13-N14-C15-N16 0°; hydrogen bond O17-H···N13 1.78 Å  0.000
2          H24-N1-C2-O3 -8°; N1-C2-C4-C5 139°; N8-C9-O10-C11 15°; C9-O10-C11-N12 81°; N13-N14-C15-N16 0°; hydrogen bond O17-H···N13 1.79 Å  0.007
3          H24-N1-C2-O3 -168°; N1-C2-C4-C5 136°; N8-C9-O10-C11 16°; C9-O10-C11-N12 -118°; N13-N14-C15-N16 136°                              0.015
4          H24-N1-C2-O3 169°; N1-C2-C4-C5 -136°; N8-C9-O10-C11 -12°; C9-O10-C11-N12 114°; N13-N14-C15-N16 134°                              0.016
5          H24-N1-C2-O3 9°; N1-C2-C4-C5 -143°; N8-C9-O10-C11 9°; C9-O10-C11-N12 -114°; N13-N14-C15-N16 136°                                 0.039